Tautomers (computed, isolated molecules, 298.15 K, machine-learned potential, ±1.5 kJ/mol)

tautomer A: tautomer B; ΔH (A to B) (kJ/mol); ΔG (A to B) (kJ/mol); B at equilibrium (%)
O=C(C=CCF)CCl: OC(C=CCF)=CCl; 17.3; 20.2; <1